Computed conformers of NC[C@H]1CC[C@@](O)(/C=N\O)C1 (gas phase, atoms numbered as in the SMILES, hydrogens last, ±0.4 kJ/mol):

conformer	shape	energy above the lowest (kJ/mol)
1	H12-N1-C2-C3 -180°; N1-C2-C3-C4 -176°; C5-C6-O7-H21 72°; C5-C6-C8-N9 -73°; C8-N9-O10-H23 -177°; hydrogen bond O7-H···O10 2.00 Å	0.00
2	H12-N1-C2-C3 -65°; N1-C2-C3-C4 -177°; C5-C6-O7-H21 177°; C5-C6-C8-N9 -170°; C8-N9-O10-H23 178°; hydrogen bond O7-H···O10 1.99 Å	0.79
3	H12-N1-C2-C3 60°; N1-C2-C3-C4 66°; C5-C6-O7-H21 177°; C5-C6-C8-N9 -171°; C8-N9-O10-H23 178°; hydrogen bond O7-H···O10 1.99 Å	0.97
4	H12-N1-C2-C3 -59°; N1-C2-C3-C4 179°; C5-C6-O7-H21 73°; C5-C6-C8-N9 -75°; C8-N9-O10-H23 -177°; hydrogen bond O7-H···O10 1.99 Å	1.12
5	H12-N1-C2-C3 -59°; N1-C2-C3-C4 178°; C5-C6-O7-H21 176°; C5-C6-C8-N9 -171°; C8-N9-O10-H23 177°; hydrogen bond O7-H···O10 1.99 Å	2.45